# Conformers (computed, isolated molecules, atoms numbered as in the SMILES, hydrogens last, ±0.004 eV)

## C[C@@H]1N[C@@H](O)[C@@H](CCN)[C@@]1(OCN)C(C)(C)C#N

conformer: shape, ΔE (eV)
1: N3-C4-O5-H25 52°; C4-C6-C7-C8 48°; C6-C7-C8-N9 -88°; C7-C8-N9-H31 -77°; C6-C10-O11-C12 30°; hydrogen bond O5-H···N9 1.81 Å, 0.000
2: N3-C4-O5-H25 75°; C4-C6-C7-C8 -52°; C6-C7-C8-N9 -175°; C7-C8-N9-H31 54°; C6-C10-O11-C12 -49°; hydrogen bond O5-H···N18 2.19 Å, 0.119
3: N3-C4-O5-H25 25°; C4-C6-C7-C8 -145°; C6-C7-C8-N9 56°; C7-C8-N9-H31 180°; C6-C10-O11-C12 51°; hydrogen bond N13-H···N9 2.14 Å, 0.125
4: N3-C4-O5-H25 4°; C4-C6-C7-C8 -62°; C6-C7-C8-N9 -63°; C7-C8-N9-H31 66°; C6-C10-O11-C12 -14°, 0.164
5: N3-C4-O5-H25 45°; C4-C6-C7-C8 -158°; C6-C7-C8-N9 -174°; C7-C8-N9-H31 -57°; C6-C10-O11-C12 -22°; hydrogen bond O5-H···N18 2.16 Å, 0.172

## C[C@@H]1N[C@@H](O)[C@@H](CCN)[C@]1(OCN)C(C)(C)C#N

1: N3-C4-O5-H25 -175°; C4-C6-C7-C8 -62°; C6-C7-C8-N9 84°; C7-C8-N9-H31 -163°; C6-C10-O11-C12 143°; hydrogen bond O5-H···N9 1.89 Å, 0.000
2: N3-C4-O5-H25 179°; C4-C6-C7-C8 -164°; C6-C7-C8-N9 175°; C7-C8-N9-H31 65°; C6-C10-O11-C12 147°, 0.160
3: N3-C4-O5-H25 -170°; C4-C6-C7-C8 -72°; C6-C7-C8-N9 -64°; C7-C8-N9-H31 70°; C6-C10-O11-C12 74°, 0.182
4: N3-C4-O5-H25 -73°; C4-C6-C7-C8 -68°; C6-C7-C8-N9 -180°; C7-C8-N9-H31 -65°; C6-C10-O11-C12 74°, 0.185
5: N3-C4-O5-H25 48°; C4-C6-C7-C8 -78°; C6-C7-C8-N9 56°; C7-C8-N9-H31 171°; C6-C10-O11-C12 77°, 0.191

## C[C@@H]1N[C@@H](O)[C@H](CCN)[C@@]1(OCN)C(C)(C)C#N

1: N3-C4-O5-H25 -175°; C4-C6-C7-C8 72°; C6-C7-C8-N9 -68°; C7-C8-N9-H31 -63°; C6-C10-O11-C12 -168°; hydrogen bond O5-H···N9 1.96 Å, 0.000
2: N3-C4-O5-H25 52°; C4-C6-C7-C8 160°; C6-C7-C8-N9 -57°; C7-C8-N9-H31 -61°; C6-C10-O11-C12 -172°; hydrogen bond O5-H···N18 2.28 Å, 0.070
3: N3-C4-O5-H25 -180°; C4-C6-C7-C8 77°; C6-C7-C8-N9 -65°; C7-C8-N9-H31 -65°; C6-C10-O11-C12 -170°; hydrogen bond O5-H···N9 1.90 Å, 0.160
4: N3-C4-O5-H25 40°; C4-C6-C7-C8 161°; C6-C7-C8-N9 -178°; C7-C8-N9-H31 57°; C6-C10-O11-C12 -176°, 0.225
5: N3-C4-O5-H25 36°; C4-C6-C7-C8 60°; C6-C7-C8-N9 58°; C7-C8-N9-H31 46°; C6-C10-O11-C12 -170°, 0.233

## C[C@@H](C(=O)O)n1nnnc1C(F)(F)F

1: C1-C2-C3-O4 116°; C2-C3-O5-H19 180°; C1-C2-N6-N7 -36°; N9-C10-C11-F12 115°, 0.000
2: C1-C2-C3-O4 -22°; C2-C3-O5-H19 179°; C1-C2-N6-N7 -60°; N9-C10-C11-F12 121°, 0.006
3: C1-C2-C3-O4 -28°; C2-C3-O5-H19 178°; C1-C2-N6-N7 121°; N9-C10-C11-F12 25°, 0.030
4: C1-C2-C3-O4 135°; C2-C3-O5-H19 -177°; C1-C2-N6-N7 126°; N9-C10-C11-F12 25°, 0.042
5: C1-C2-C3-O4 -30°; C2-C3-O5-H19 178°; C1-C2-N6-N7 101°; N9-C10-C11-F12 -48°, 0.044

## Cn1cc(C[C@@]2(CO)CCNCN2)nn1

1: C3-C4-C5-C6 119°; C4-C5-C6-C7 -179°; C5-C6-C7-O8 -67°; C6-C7-O8-H24 -35°; C5 on C6 equatorial; C7 on C6 axial; hydrogen bond O8-H···N13 2.11 Å; hydrogen bond N13-H···N14 2.13 Å, 0.000
2: C3-C4-C5-C6 86°; C4-C5-C6-C7 -57°; C5-C6-C7-O8 -53°; C6-C7-O8-H24 -45°; C5 on C6 axial; C7 on C6 equatorial, 0.055
3: C3-C4-C5-C6 91°; C4-C5-C6-C7 48°; C5-C6-C7-O8 52°; C6-C7-O8-H24 -83°; C5 on C6 equatorial; C7 on C6 axial; hydrogen bond O8-H···N14 2.07 Å, 0.057
4: C3-C4-C5-C6 88°; C4-C5-C6-C7 48°; C5-C6-C7-O8 53°; C6-C7-O8-H24 -84°; C5 on C6 axial; C7 on C6 equatorial; hydrogen bond O8-H···N14 2.09 Å, 0.059
5: C3-C4-C5-C6 -89°; C4-C5-C6-C7 81°; C5-C6-C7-O8 -69°; C6-C7-O8-H24 -33°; C5 on C6 equatorial; C7 on C6 axial; hydrogen bond O8-H···N13 2.12 Å, 0.094

## CSC/C=C/CNC(C)=O

1: C1-S2-C3-C4 60°; S2-C3-C4-C5 -115°; C4-C5-C6-N7 -7°; C5-C6-N7-C8 -76°; C6-N7-C8-C9 175°, 0.000
2: C1-S2-C3-C4 -68°; S2-C3-C4-C5 110°; C4-C5-C6-N7 116°; C5-C6-N7-C8 83°; C6-N7-C8-C9 -174°, 0.012
3: C1-S2-C3-C4 68°; S2-C3-C4-C5 -113°; C4-C5-C6-N7 -122°; C5-C6-N7-C8 -81°; C6-N7-C8-C9 177°, 0.013
4: C1-S2-C3-C4 -66°; S2-C3-C4-C5 113°; C4-C5-C6-N7 -121°; C5-C6-N7-C8 -86°; C6-N7-C8-C9 175°, 0.014
5: C1-S2-C3-C4 -58°; S2-C3-C4-C5 119°; C4-C5-C6-N7 121°; C5-C6-N7-C8 -75°; C6-N7-C8-C9 177°, 0.015